## Reaction energies (computed, isolated molecules, 298.15 K, ±2 to 5 kJ/mol)

reaction                                                                                                                                     heat of reaction (kJ/mol)  ΔG (kJ/mol)
NCC1CCN(CO)C1 + chlorine (ClCl) ⇌ NCC1CCN(CO)C1Cl + hydrogen chloride (Cl)                                                                   -154                       -151
NCC1CCN(CO)C1 + chlorine (ClCl) ⇌ NCC1CC(Cl)N(CO)C1 + hydrogen chloride (Cl)                                                                 -151                       -148
NCC1CCN(CO)C1 + methane (C) ⇌ CC1CCN(CO)C1 + methylamine (CN)                                                                                21                         12
NCC1CCN(CO)C1 ⇌ NCC1CCN(C=O)C1 + hydrogen ([H][H])                                                                                           2                          -35
O=C(O)c1nc(Cl)no1 + methane (C) ⇌ Cc1nc(Cl)no1 + formic acid (O=CO)                                                                          -19                        -29
O=C(O)c1nc(Cl)no1 + methylamine (CN) ⇌ CNC(=O)c1nc(Cl)no1 + water (O)                                                                        -56                        -54
O=C(O)c1nc(Cl)no1 + methanol (CO) ⇌ COC(=O)c1nc(Cl)no1 + water (O)                                                                           -25                        -21
O=C(O)c1nc(Cl)no1 ⇌ Clc1ncon1 + carbon dioxide (O=C=O)                                                                                       -53                        -97
CC(=O)Oc1ccc2cc(C3CC3)oc2c1 + chlorine (ClCl) ⇌ CC(=O)Oc1cc2oc(C3CC3)cc2cc1Cl + hydrogen chloride (Cl)                                       -118                       -115
CC(=O)Oc1ccc2cc(C3CC3)oc2c1 + methane (C) ⇌ ethane (CC) + O=COc1ccc2cc(C3CC3)oc2c1                                                           42                         41
CC(=O)Oc1ccc2cc(C3CC3)oc2c1 + hydrogen ([H][H]) ⇌ CCCc1cc2ccc(OC(C)=O)cc2o1                                                                  -150                       -117
CC(=O)Oc1ccc2cc(C3CC3)oc2c1 + chlorine (ClCl) ⇌ CC(=O)Oc1ccc2cc(C3CC3Cl)oc2c1 + hydrogen chloride (Cl)                                       -116                       -113
C#CCNc1cccc(Cc2ccccc2)c1 + methane (C) ⇌ acetylene (C#C) + CCNc1cccc(Cc2ccccc2)c1                                                            20                         19
C#CCNc1cccc(Cc2ccccc2)c1 + chlorine (ClCl) ⇌ C#CC(Cl)Nc1cccc(Cc2ccccc2)c1 + hydrogen chloride (Cl)                                           -124                       -122
C#CCNc1cccc(Cc2ccccc2)c1 + chlorine (ClCl) ⇌ C#CCNc1cc(Cc2ccccc2)ccc1Cl + hydrogen chloride (Cl)                                             -128                       -126
C#CCNc1cccc(Cc2ccccc2)c1 + chlorine (ClCl) ⇌ C#CCNc1cc(Cl)cc(Cc2ccccc2)c1 + hydrogen chloride (Cl)                                           -123                       -121
CCC(C)n1cncn1 + chlorine (ClCl) ⇌ CCC(CCl)n1cncn1 + hydrogen chloride (Cl)                                                                   -115                       -113
CCC(C)n1cncn1 + methane (C) ⇌ ethane (CC) + CCCn1cncn1                                                                                       25                         20
CCC(C)n1cncn1 + nitric acid (O[N+](=O)[O-]) ⇌ CCC(C)n1cnc([N+](=O)[O-])n1 + water (O)                                                        -96                        -91
CCC(C)n1cncn1 + methane (C) ⇌ propane (CCC) + CCn1cncn1                                                                                      27                         19
ONc1ccc2nc[nH]c2c1 + nitric acid (O[N+](=O)[O-]) ⇌ O=[N+]([O-])c1cc2nc[nH]c2cc1NO + water (O)                                                -126                       -118
ONc1ccc2nc[nH]c2c1 + chlorine (ClCl) ⇌ ONc1ccc2nc[nH]c2c1Cl + hydrogen chloride (Cl)                                                         -122                       -120
ONc1ccc2nc[nH]c2c1 + nitric acid (O[N+](=O)[O-]) ⇌ O=[N+]([O-])c1nc2ccc(NO)cc2[nH]1 + water (O)                                              -111                       -105
ONc1ccc2nc[nH]c2c1 + chlorine (ClCl) ⇌ ONc1ccc2nc(Cl)[nH]c2c1 + hydrogen chloride (Cl)                                                       -118                       -116
O=Cc1cccc(C(=O)NCc2ccccc2)c1 + methanol (CO) ⇌ COC(O)c1cccc(C(=O)NCc2ccccc2)c1                                                               -38                        16
O=Cc1cccc(C(=O)NCc2ccccc2)c1 + nitric acid (O[N+](=O)[O-]) ⇌ O=Cc1cccc(C(=O)NCc2cccc([N+](=O)[O-])c2)c1 + water (O)                          -130                       -121
O=Cc1cccc(C(=O)NCc2ccccc2)c1 + hydrogen peroxide (OO) ⇌ O=C(O)c1cccc(C(=O)NCc2ccccc2)c1 + water (O)                                          -367                       -360
O=Cc1cccc(C(=O)NCc2ccccc2)c1 + hydrogen ([H][H]) ⇌ O=C(NCc1ccccc1)c1cccc(CO)c1                                                               -60                        -24
CC(C)(C)c1cccc2c1ccc1cc(S(N)(=O)=O)ccc12 + chlorine (ClCl) ⇌ CC(C)(C)c1cccc2c1c(Cl)cc1cc(S(N)(=O)=O)ccc12 + hydrogen chloride (Cl)           -65                        -63
CC(C)(C)c1cccc2c1ccc1cc(S(N)(=O)=O)ccc12 + methane (C) ⇌ isobutane (CC(C)C) + Cc1cccc2c1ccc1cc(S(N)(=O)=O)ccc12                              -12                        -23
CC(C)(C)c1cccc2c1ccc1cc(S(N)(=O)=O)ccc12 + chlorine (ClCl) ⇌ CC(C)(C)c1ccc(Cl)c2c1ccc1cc(S(N)(=O)=O)ccc12 + hydrogen chloride (Cl)           -92                        -89
CC(C)(C)c1cccc2c1ccc1cc(S(N)(=O)=O)ccc12 + nitric acid (O[N+](=O)[O-]) ⇌ CC(C)(C)c1cc([N+](=O)[O-])cc2c1ccc1cc(S(N)(=O)=O)ccc12 + water (O)  -130                       -124
CC(=O)N[SiH2]OCOC(F)(F)F + chlorine (ClCl) ⇌ CC(=O)N[SiH2]OC(Cl)OC(F)(F)F + hydrogen chloride (Cl)                                           -121                       -118
CC(=O)N[SiH2]OCOC(F)(F)F + chlorine (ClCl) ⇌ O=C(CCl)N[SiH2]OCOC(F)(F)F + hydrogen chloride (Cl)                                             -109                       -104
CC(=O)N[SiH2]OCOC(F)(F)F + methane (C) ⇌ ethane (CC) + O=CN[SiH2]OCOC(F)(F)F                                                                 40                         39
CC(=O)N[SiH2]OCOC(F)(F)F + water (O) ⇌ acetic acid (CC(=O)O) + N[SiH2]OCOC(F)(F)F                                                            12                         2
CC(=O)c1cnccc1C + nitric acid (O[N+](=O)[O-]) ⇌ CC(=O)c1c(C)ccnc1[N+](=O)[O-] + water (O)                                                    -104                       -101
CC(=O)c1cnccc1C + hydrogen ([H][H]) ⇌ Cc1ccncc1C(C)O                                                                                         -54                        -19
CC(=O)c1cnccc1C + water (O) ⇌ Cc1ccncc1C(C)(O)O                                                                                              -10                        40
CC(=O)c1cnccc1C + chlorine (ClCl) ⇌ Cc1ccncc1C(=O)CCl + hydrogen chloride (Cl)                                                               -101                       -98
O=CCNC(=O)CF + methane (C) ⇌ formaldehyde (C=O) + CCNC(=O)CF                                                                                 42                         36
O=CCNC(=O)CF + hydroxylamine (NO) ⇌ O=C(CF)NCC=NO + water (O)                                                                                -52                        -46
O=CCNC(=O)CF + hydrogen ([H][H]) ⇌ O=C(CF)NCCO                                                                                               -78                        -39
O=CCNC(=O)CF + water (O) ⇌ NCC=O + O=C(O)CF                                                                                                  42                         35
CC#Cc1cncs1 + hydrogen ([H][H]) ⇌ CC=Cc1cncs1                                                                                                -169                       -129
CC#Cc1cncs1 + methane (C) ⇌ propyne (C#CC) + Cc1cncs1                                                                                        28                         27
CC#Cc1cncs1 + nitric acid (O[N+](=O)[O-]) ⇌ CC#Cc1cnc([N+](=O)[O-])s1 + water (O)                                                            -99                        -94
CC#Cc1cncs1 + chlorine (ClCl) ⇌ ClCC#Cc1cncs1 + hydrogen chloride (Cl)                                                                       -98                        -95